Computed conformers of CS[C@@]1(C=O)C[C@@H](C#N)C1 (gas phase, atoms numbered as in the SMILES, hydrogens last, ±0.4 kJ/mol)

| conformer | shape | relative energy (kJ/mol) |
| --- | --- | --- |
| 1 | C1-S2-C3-C4 68°; S2-C3-C4-O5 -112° | 0.0 |
| 2 | C1-S2-C3-C4 -66°; S2-C3-C4-O5 110° | 5.2 |
| 3 | C1-S2-C3-C4 -76°; S2-C3-C4-O5 -134° | 9.6 |
| 4 | C1-S2-C3-C4 176°; S2-C3-C4-O5 139° | 9.8 |